Computed heats of reaction (isolated molecules, 298.15 K, ±2 to 4 kJ/mol)

reaction: reaction enthalpy (kJ/mol), Gibbs energy of reaction (kJ/mol), log10 K
O=C(C=CCO)OC(F)(F)F + Cl ⇌ O=C(CC(Cl)CO)OC(F)(F)F: -63, -15, 2.6
O=C(C=CCO)OC(F)(F)F + O ⇌ O=C(CC(O)CO)OC(F)(F)F: -52, -2, 0.3
O=C(C=CCO)OC(F)(F)F + [H][H] ⇌ O=C(CCCO)OC(F)(F)F: -122, -84, 14.8
O=C(C=CCO)OC(F)(F)F + BrBr ⇌ O=C(OC(F)(F)F)C(Br)C(Br)CO: -92, -42, 7.3
O=C(C=CCO)OC(F)(F)F + C=CC=C ⇌ O=C(OC(F)(F)F)C1CC=CCC1CO: -164, -98, 17.2
O=C(C=CCO)OC(F)(F)F + C ⇌ C=CCO + CC(=O)OC(F)(F)F: 22, 12, -2.1
O=C(C=CCO)OC(F)(F)F + Br ⇌ O=C(CC(Br)CO)OC(F)(F)F: -71, -22, 3.9
O=C(C=CCO)OC(F)(F)F ⇌ O=CC=CC(=O)OC(F)(F)F + [H][H]: 78, 42, -7.3
O=C(C=CCO)c1ccc(Cl)cc1 + Br ⇌ O=C(c1ccc(Cl)cc1)C(Br)CCO: -65, -18, 3.1
O=C(C=CCO)c1ccc(Cl)cc1 + Cl ⇌ O=C(c1ccc(Cl)cc1)C(Cl)CCO: -53, -6, 1.0
O=C(C=CCO)c1ccc(Cl)cc1 + CN ⇌ CN=C(C=CCO)c1ccc(Cl)cc1 + O: -3, 7, -1.2
O=C(C=CCO)c1ccc(Cl)cc1 + [H][H] ⇌ OCC=CC(O)c1ccc(Cl)cc1: -45, -9, 1.5
O=C(C=CCO)c1ccc(Cl)cc1 + [H][H] ⇌ O=C(CCCO)c1ccc(Cl)cc1: -124, -84, 14.6
O=C(C=CCO)c1ccc(Cl)cc1 + C ⇌ C=CCO + CC(=O)c1ccc(Cl)cc1: 21, 11, -2.0
O=C(C=CCO)c1ccc(Cl)cc1 + O[N+](=O)[O-] ⇌ O=C(C=CCO)c1ccc(Cl)c([N+](=O)[O-])c1 + O: -92, -81, 14.3
O=C(C=CCO)c1ccc(Cl)cc1 + O ⇌ O=C(CC(O)CO)c1ccc(Cl)cc1: -61, -9, 1.6
O=C(C=CCO)c1ccc(F)cc1 + BrBr ⇌ O=C(c1ccc(F)cc1)C(Br)C(Br)CO: -111, -59, 10.3
O=C(C=CCO)c1ccc(F)cc1 + ClCl ⇌ O=C(C=CCO)c1ccc(F)cc1Cl + Cl: -105, -102, 17.9
O=C(C=CCO)c1ccc(F)cc1 + C#N ⇌ N#CC(O)(C=CCO)c1ccc(F)cc1: -23, 24, -4.2
O=C(C=CCO)c1ccc(F)cc1 + O[N+](=O)[O-] ⇌ O=C(C=CCO)c1ccc(F)cc1[N+](=O)[O-] + O: -101, -93, 16.3
O=C(C=CCO)c1ccc(F)cc1 + Cl ⇌ O=C(CC(Cl)CO)c1ccc(F)cc1: -66, -19, 3.3
O=C(C=CCO)c1ccc(F)cc1 + [H][H] ⇌ OCC=CC(O)c1ccc(F)cc1: -44, -8, 1.5
O=C(C=CCO)c1ccc(F)cc1 + ClCl ⇌ O=C(C=CCO)c1ccc(F)c(Cl)c1 + Cl: -110, -107, 18.8
O=C(C=CCO)c1ccc(F)cc1 + O ⇌ O=C(CC(O)CO)c1ccc(F)cc1: -61, -10, 1.8
O=C(C=CCO)c1cccs1 + O[N+](=O)[O-] ⇌ O=C(C=CCO)c1cc([N+](=O)[O-])cs1 + O: -119, -113, 19.8
O=C(C=CCO)c1cccs1 + C=CC=C ⇌ O=C(c1cccs1)C1CC=CCC1CO: -164, -100, 17.5
O=C(C=CCO)c1cccs1 + ClCl ⇌ O=C(C=CCO)c1sccc1Cl + Cl: -106, -102, 17.8
O=C(C=CCO)c1cccs1 + O[N+](=O)[O-] ⇌ O=C(C=CCO)c1ccc([N+](=O)[O-])s1 + O: -106, -100, 17.5
O=C(C=CCO)c1cccs1 ⇌ O=CC=CC(=O)c1cccs1 + [H][H]: 71, 35, -6.1
O=C(C=CCO)c1cccs1 + BrBr ⇌ O=C(c1cccs1)C(Br)C(Br)CO: -105, -55, 9.6
O=C(C=CCO)c1cccs1 + [H][H] ⇌ O=C(CCCO)c1cccs1: -123, -82, 14.3
O=C(C=CCO)c1cccs1 + Br ⇌ O=C(c1cccs1)C(Br)CCO: -63, -16, 2.8
O=C(Cl)C=CC(O)C1CO1 + C=CC=C ⇌ O=C(Cl)C1CC=CCC1C(O)C1CO1: -164, -101, 17.8
O=C(Cl)C=CC(O)C1CO1 + BrBr ⇌ O=C(Cl)C(Br)C(Br)C(O)C1CO1: -93, -43, 7.6
O=C(Cl)C=CC(O)C1CO1 + ClCl ⇌ O=C(Cl)C=CC(O)C1(Cl)CO1 + Cl: -129, -126, 22.0
O=C(Cl)C=CC(O)C1CO1 ⇌ O=C(Cl)C=CC=C1CO1 + O: 51, 2, -0.3
O=C(Cl)C=CC(O)C1CO1 + [H][H] ⇌ O=C(Cl)CCC(O)C1CO1: -125, -89, 15.7
O=C(Cl)C=CC(O)C1CO1 + Cl ⇌ O=C(Cl)C(Cl)CC(O)C1CO1: -42, 2, -0.3
O=C(Cl)C=CC(O)C1CO1 + Br ⇌ O=C(Cl)C(Br)CC(O)C1CO1: -53, -8, 1.5
O=C(Cl)C=CC(O)C1CO1 + O ⇌ O=C(Cl)C(O)CC(O)C1CO1: -39, 10, -1.8
O=C(F)C=CCO + C ⇌ C=CC(=O)F + CCO: 21, 14, -2.5
O=C(F)C=CCO + BrBr ⇌ O=C(F)C(Br)C(Br)CO: -97, -47, 8.3
O=C(F)C=CCO + Cl ⇌ O=C(F)C(Cl)CCO: -42, 3, -0.6
O=C(F)C=CCO + O ⇌ O=C(F)CC(O)CO: -55, -5, 0.9
O=C(F)C=CCO ⇌ O=CC=CC(=O)F + [H][H]: 77, 41, -7.2
O=C(F)C=CCO + O ⇌ O=C(F)C(O)CCO: -39, 10, -1.8
O=C(F)C=CCO + Br ⇌ O=C(F)CC(Br)CO: -72, -25, 4.4
O=C(F)C=CCO + C=CC=C ⇌ O=C(F)C1CC=CCC1CO: -163, -98, 17.2
O=C(O)C(=O)C=CC(O)C(=O)O + C#N ⇌ N#CC(O)(C=CC(O)C(=O)O)C(=O)O: -37, 9, -1.5
O=C(O)C(=O)C=CC(O)C(=O)O + [H][H] ⇌ O=C(O)C(=O)CCC(O)C(=O)O: -126, -88, 15.3
O=C(O)C(=O)C=CC(O)C(=O)O + C ⇌ CC(=O)O + O=CC=CC(O)C(=O)O: 5, -2, 0.4
O=C(O)C(=O)C=CC(O)C(=O)O + CN ⇌ CNC(=O)C(O)C=CC(=O)C(=O)O + O: -35, -30, 5.3
O=C(O)C(=O)C=CC(O)C(=O)O + Br ⇌ O=C(O)C(=O)CC(Br)C(O)C(=O)O: -67, -21, 3.6
O=C(O)C(=O)C=CC(O)C(=O)O + CN ⇌ CN=C(C=CC(O)C(=O)O)C(=O)O + O: -8, -5, 0.9
O=C(O)C(=O)C=CC(O)C(=O)O + O ⇌ O=C(O)C(=O)C(O)CC(O)C(=O)O: -47, 4, -0.8
O=C(O)C(=O)C=CC(O)C(=O)O + O ⇌ O=C(O)C(O)C=CC(O)(O)C(=O)O: -18, 38, -6.7
O=C(O)C(=O)C=CC(O)F + C ⇌ CC(=O)O + O=CC=CC(O)F: 4, -8, 1.5
O=C(O)C(=O)C=CC(O)F + [H][H] ⇌ O=C(O)C(=O)CCC(O)F: -133, -94, 16.5
O=C(O)C(=O)C=CC(O)F + BrBr ⇌ O=C(O)C(=O)C(Br)C(Br)C(O)F: -89, -37, 6.5
O=C(O)C(=O)C=CC(O)F + Cl ⇌ O=C(O)C(=O)CC(Cl)C(O)F: -65, -13, 2.3
O=C(O)C(=O)C=CC(O)F + O ⇌ O=C(O)C(=O)C(O)CC(O)F: -55, -5, 0.8
O=C(O)C(=O)C=CC(O)F + NO ⇌ O=C(O)C(C=CC(O)F)=NO + O: -57, -50, 8.7
O=C(O)C(=O)C=CC(O)F + CN ⇌ CNC(=O)C(=O)C=CC(O)F + O: -50, -42, 7.3
O=C(O)C(=O)C=CC(O)F + C ⇌ C=CC(=O)C(=O)O + CC(O)F: 3, -5, 0.9
O=C(S)C=CC(O)C(=O)O ⇌ O=C(S)C=CC(=O)C(=O)O + [H][H]: 101, 57, -10.0
O=C(S)C=CC(O)C(=O)O + ClCl ⇌ O=C(S)C=CC(O)(Cl)C(=O)O + Cl: -118, -121, 21.1
O=C(S)C=CC(O)C(=O)O ⇌ O=C(S)C=CCO + O=C=O: -17, -70, 12.2
O=C(S)C=CC(O)C(=O)O + C ⇌ C=CC(=O)S + CC(O)C(=O)O: 20, 5, -0.8
O=C(S)C=CC(O)C(=O)O + Cl ⇌ O=C(O)C(O)CC(Cl)C(=O)S: -38, 1, -0.3
O=C(S)C=CC(O)C(=O)O + Br ⇌ O=C(S)CC(Br)C(O)C(=O)O: -56, -16, 2.8
O=C(S)C=CC(O)C(=O)O + CN ⇌ CNC(=O)C(O)C=CC(=O)S + O: -43, -42, 7.4
O=C(S)C=CC(O)C(=O)O + C ⇌ CC(=O)O + O=C(S)C=CCO: 21, 2, -0.3
O=CC(=O)C=CC(O)c1ccc([N+](=O)[O-])cc1 + [H][H] ⇌ O=CC(=O)CCC(O)c1ccc([N+](=O)[O-])cc1: -127, -88, 15.4
O=CC(=O)C=CC(O)c1ccc([N+](=O)[O-])cc1 + C#N ⇌ N#CC(O)(C=O)C=CC(O)c1ccc([N+](=O)[O-])cc1: -43, 6, -1.0
O=CC(=O)C=CC(O)c1ccc([N+](=O)[O-])cc1 + ClCl ⇌ O=CC(=O)C=CC(O)c1ccc([N+](=O)[O-])cc1Cl + Cl: -118, -112, 19.6
O=CC(=O)C=CC(O)c1ccc([N+](=O)[O-])cc1 + OO ⇌ O=C(O)C(=O)C=CC(O)c1ccc([N+](=O)[O-])cc1 + O: -364, -355, 62.2
O=CC(=O)C=CC(O)c1ccc([N+](=O)[O-])cc1 + O[N+](=O)[O-] ⇌ O=CC(=O)C=CC(O)c1ccc([N+](=O)[O-])cc1[N+](=O)[O-] + O: -102, -94, 16.5
O=CC(=O)C=CC(O)c1ccc([N+](=O)[O-])cc1 + Br ⇌ O=CC(=O)C(Br)CC(O)c1ccc([N+](=O)[O-])cc1: -64, -18, 3.2
O=CC(=O)C=CC(O)c1ccc([N+](=O)[O-])cc1 + C ⇌ CC=CC(O)c1ccc([N+](=O)[O-])cc1 + O=CC=O: 42, 32, -5.6
O=CC(=O)C=CC(O)c1ccc([N+](=O)[O-])cc1 + 3 [H][H] ⇌ Nc1ccc(C(O)C=CC(=O)C=O)cc1 + 2 O: -463, -451, 79.0
O=CC(=O)C=CCO + CO ⇌ COC(O)C(=O)C=CCO: -64, -10, 1.8
O=CC(=O)C=CCO + Cl ⇌ O=CC(=O)CC(Cl)CO: -64, -17, 2.9
O=CC(=O)C=CCO + Br ⇌ O=CC(=O)CC(Br)CO: -69, -22, 3.9
O=CC(=O)C=CCO + [H][H] ⇌ O=CC(O)C=CCO: -74, -36, 6.4
O=CC(=O)C=CCO + NO ⇌ O=C(C=CCO)C=NO + O: -71, -64, 11.2
O=CC(=O)C=CCO + CN ⇌ CN=C(C=O)C=CCO + O: -21, -15, 2.7
O=CC(=O)C=CCO + CO ⇌ COC(O)(C=O)C=CCO: -40, 14, -2.5
O=CC(=O)C=CCO + BrBr ⇌ O=CC(=O)C(Br)C(Br)CO: -104, -54, 9.4
O=CC=CC(O)B(O)O + ClCl ⇌ O=CC=CC(O)(Cl)B(O)O + Cl: -125, -127, 22.3
O=CC=CC(O)B(O)O + CO ⇌ COC(O)C=CC(O)B(O)O: -32, 20, -3.5
O=CC=CC(O)B(O)O + C ⇌ CC=CC=O + OCB(O)O: 19, 4, -0.8
O=CC=CC(O)B(O)O + [H][H] ⇌ OCC=CC(O)B(O)O: -52, -23, 4.0
O=CC=CC(O)B(O)O + Br ⇌ O=CC(Br)CC(O)B(O)O: -53, -11, 1.8
O=CC=CC(O)B(O)O + O ⇌ OB(O)C(O)C=CC(O)O: -12, 31, -5.4
O=CC=CC(O)B(O)O + Cl ⇌ O=CCC(Cl)C(O)B(O)O: -52, -9, 1.6
O=CC=CC(O)B(O)O + NO ⇌ ON=CC=CC(O)B(O)O + O: -53, -52, 9.1